Reaction thermochemistry (calculated, isolated molecules, 298.15 K, ±0.4 to 0.9 kcal/mol):

| reaction | type | ΔH (kcal/mol) | Gibbs energy of reaction (kcal/mol) | log10 K |
| --- | --- | --- | --- | --- |
| CC(C)(C)c1cccc(C=CCF)c1 + O = CC(C)(C)c1cccc(C(O)CCF)c1 | addition of water to the C=C bond | -9.6 | 2.1 | -1.5 |
| CC(C)(C)c1cccc(C=CCF)c1 + ClCl = CC(C)(CCl)c1cccc(C=CCF)c1 + Cl | chlorination of a saturated carbon | -28.3 | -27.6 | 20.2 |
| CS(=O)c1ccc([N+](=O)[O-])[nH]1 + ClCl = CS(=O)c1[nH]c([N+](=O)[O-])cc1Cl + Cl | chlorination of the aromatic ring | -26.2 | -25.8 | 18.9 |
| CS(=O)c1ccc([N+](=O)[O-])[nH]1 + 3 [H][H] = CS(=O)c1ccc(N)[nH]1 + 2 O | reduction of the nitro group with hydrogen | -108.5 | -105.9 | 77.6 |
| NC(=O)CC(=O)Nc1cccc(C=O)c1 + ClCl = NC(=O)CC(=O)Nc1cccc(C=O)c1Cl + Cl | chlorination of the aromatic ring | -26.5 | -25.9 | 19.0 |
| NC(=O)CC(=O)Nc1cccc(C=O)c1 + O = NC(=O)CC(=O)O + Nc1cccc(C=O)c1 | hydrolysis of the C(=O)-N bond | 4.0 | 2.0 | -1.4 |
| Sc1ccc(Cc2ccccc2)s1 + ClCl = Sc1cc(Cl)c(Cc2ccccc2)s1 + Cl | chlorination of the aromatic ring | -28.5 | -27.8 | 20.4 |
| Sc1ccc(Cc2ccccc2)s1 + O[N+](=O)[O-] = O=[N+]([O-])c1cc(Cc2ccccc2)sc1S + O | nitration of the aromatic ring with nitric acid | -29.1 | -27.0 | 19.8 |
| NCCOC(=O)c1cccc(C(N)=O)c1 + ClCl = NCCOC(=O)c1cccc(C(N)=O)c1Cl + Cl | chlorination of the aromatic ring | -20.9 | -20.2 | 14.8 |
| NCCOC(=O)c1cccc(C(N)=O)c1 + O = NC(=O)c1cccc(C(=O)O)c1 + NCCO | hydrolysis of the C(=O)-O bond | 2.9 | 1.5 | -1.1 |
| CP(C)COC(=N)CBr + Cl = CP(C)COC(=N)CCl + Br | exchange of bromine for chlorine | 1.9 | 1.8 | -1.3 |
| CP(C)COC(=N)CBr + N = CP(C)COC(=N)CN + Br | exchange of bromine for amino | 4.5 | 4.7 | -3.4 |
| CCOC1CNC2CCCCNCC21 + ClCl = CCOC1CNC2CCCC(Cl)NCC21 + Cl | chlorination of a saturated carbon | -36.8 | -36.6 | 26.9 |
| CCOC1CNC2CCCCNCC21 + C = CC + COC1CNC2CCCCNCC21 | exchange of groups with methane | 6.5 | 5.5 | -4.0 |
| OOCCCl + O = OCCOO + Cl | exchange of chlorine for hydroxyl | 4.4 | 5.2 | -3.8 |
| OOCCCl + ClCl = OOCC(Cl)Cl + Cl | chlorination of a saturated carbon | -26.4 | -25.8 | 18.9 |